Deprotonation enthalpies, computed (gas phase, 298.15 K, ±0.02 eV)

**C=CC=CC(=O)C1CO1**

ion formed	atom	deprotonation enthalpy (eV)
C=CC=CC(=O)[C-]1CO1	C	16.077

**C=CC=CC(=O)CC#N**

ion formed	atom	deprotonation enthalpy (eV)
C=CC=CC(=O)[CH-]C#N	C	14.423

**C=CC=CC(=O)CC(=O)O**

ion formed	atom	deprotonation enthalpy (eV)
C=CC=CC(=O)[CH-]C(=O)O	C	14.197
C=CC=CC(=O)CC(=O)[O-]	O	14.560

**C=CC=CC(=O)COC**

ion formed	atom	deprotonation enthalpy (eV)
C=CC=CC(=O)[CH-]OC	C	15.430